Calculated reaction energies (gas phase, 298.15 K, machine-learned potential, ±0.5 kcal/mol):

reaction: heat of reaction (kcal/mol)
C#CCN=CCO + ClCl → C#CCN=CC(O)Cl + Cl: -32.3
C#CCN=CCO + [H][H] → C=CCN=CCO: -42.6
C#CCN=CCO + C → C#CC + CN=CCO: -0.1
C#CCN=CCO + [H][H] → C#CCNCCO: -22.1
C#CCN=CCO + C → C#CCN=C + CCO: 9.6
C#CCN=CCO + ClCl → C#CC(Cl)N=CCO + Cl: -28.3
C#CCN=CCO → C#CCN=CC=O + [H][H]: 20.6